Computed bonds broken and formed (gas phase, 298.15 K, bond dissociation enthalpies in kcal/mol, ±0.6 kcal/mol)

CC(=O)Oc1cccc(OCC(F)(F)F)c1 + Br → CC(=O)Oc1cccc(OCBr)c1 + FC(F)F
Broken: C-C in CC(=O)Oc1cccc(OCC(F)(F)F)c1 94.8, Br-H in Br 87.2
Formed: C-Br in CC(=O)Oc1cccc(OCBr)c1 68.5, C-H in FC(F)F 106.6
ΔH = 182.0 - 175.1 = 6.9 kcal/mol